## Bond strengths of C=CC1CC1CC, computed (isolated molecules, 298.15 K, machine-learned potential, ±1.8 kJ/mol)

bond	radicals formed	bond dissociation enthalpy (kJ/mol)
C-H	[CH]=CC1CC1CC + [H]	465.3
C-C	[CH]=C + CCC1[CH]C1	459.7
C-H	C=CC1[CH]C1CC + [H]	455.1
C-H	C=[C]C1CC1CC + [H]	445.0
C-H	C=CC1C[C]1CC + [H]	439.4
C-H	[CH2]CC1CC1C=C + [H]	424.5
C-C	C=CC1[CH]C1 + [CH2]C	405.3
C-H	C=CC1CC1[CH]C + [H]	403.5
C-H	C=C[C]1CC1CC + [H]	398.1
C-C	[CH2]C1CC1C=C + [CH3]	358.1